Bonds broken and formed, computed (isolated molecules, 298.15 K, bond dissociation enthalpies in kJ/mol, machine-learned potential, ±1.9 kJ/mol)

C=CCC1NC1Br + F -> FC1NC1Br + C=CC
Broken: C-C in C=CCC1NC1Br 346, F-H in F 570
Formed: C-F in FC1NC1Br 503, C-H in C=CC 366
ΔH = 916 - 869 = 47 kJ/mol

C=CCC1NC1C + S -> CC1NC1S + C=CC
Broken: C-C in C=CCC1NC1C 341, S-H in S 380
Formed: C-S in CC1NC1S 340, C-H in C=CC 366
ΔH = 721 - 706 = 15 kJ/mol